# Computed acidities (isolated molecules, 298.15 K, machine-learned potential, ±0.02 eV)

## CSCC#CCCO

ion formed,atom,deprotonation enthalpy (eV)
CSCC#CCC[O-],O,16.049

## NCC(CO)OC(F)(F)F

ion formed,atom,deprotonation enthalpy (eV)
NCC(C[O-])OC(F)(F)F,O,15.625

## O=C(NCF)c1cccc(C2CC2)c1

ion formed,atom,deprotonation enthalpy (eV)
O=C([N-]CF)c1cccc(C2CC2)c1,N,15.005

## CC(=O)Oc1cccc(C(=O)CN(C)C)c1

ion formed,atom,deprotonation enthalpy (eV)
CC(=O)Oc1cccc(C(=O)[CH-]N(C)C)c1,C,15.446
[CH2-]C(=O)Oc1cccc(C(=O)CN(C)C)c1,C,15.479

## CC(=O)Oc1cnco1

ion formed,atom,deprotonation enthalpy (eV)
[CH2-]C(=O)Oc1cnco1,C,15.393

## O=S1(=O)CCC=C1CCl

ion formed,atom,deprotonation enthalpy (eV)
O=S1(=O)[CH-]CC=C1CCl,C,15.856

## CNc1c[nH]nn1

ion formed,atom,deprotonation enthalpy (eV)
CNc1c[n-]nn1,N,14.923
C[N-]c1c[nH]nn1,N,15.999

## CC(=O)C1CCC(O)CC1

ion formed,atom,deprotonation enthalpy (eV)
[CH2-]C(=O)C1CCC(O)CC1,C,15.748
CC(=O)[C-]1CCC(O)CC1,C,15.807
CC(=O)C1CCC([O-])CC1,O,16.071

## CC(=O)C=C(O)[Si](C)(C)C

ion formed,atom,deprotonation enthalpy (eV)
CC(=O)C=C([O-])[Si](C)(C)C,O,14.829
[CH2-]C(=O)C=C(O)[Si](C)(C)C,C,15.395

## NC(O)C(=O)NCC1CC1

ion formed,atom,deprotonation enthalpy (eV)
NC(O)C(=O)[N-]CC1CC1,N,15.291
NC([O-])C(=O)NCC1CC1,O,15.587
[NH-]C(O)C(=O)NCC1CC1,N,16.226
N[C-](O)C(=O)NCC1CC1,C,16.399

## COC(=O)COc1cnc(CO)[nH]1

ion formed,atom,deprotonation enthalpy (eV)
COC(=O)COc1cnc(CO)[n-]1,N,14.654
COC(=O)[CH-]Oc1cnc(CO)[nH]1,C,15.170
COC(=O)COc1cnc(C[O-])[nH]1,O,15.679